A distorted molecule: calculated positions (Å) and forces (eV/Å, ±0.009); atoms in the order of the SMILES, hydrogens last

## CN(C)[C@@H]1CC[C@@H](c2ccccc2)C1

Energy above the relaxed shape: 0.293 eV

Positions:
C1 -3.468 0.172 -1.963
N2 -2.562 -0.709 -1.246
C3 -3.254 -1.271 -0.098
C4 -1.367 0.005 -0.823
C5 -0.561 0.611 -1.971
C6 0.782 0.900 -1.314
C7 1.057 -0.345 -0.445
C8 1.915 -0.045 0.754
C9 1.431 0.751 1.797
C10 2.230 1.060 2.890
C11 3.534 0.578 2.962
C12 4.028 -0.214 1.933
C13 3.252 -0.573 0.776
C14 -0.352 -0.905 -0.115
H15 -3.005 0.529 -2.879
H16 -3.764 1.044 -1.358
H17 -4.369 -0.378 -2.230
H18 -2.615 -1.980 0.422
H19 -4.145 -1.798 -0.437
H20 -3.566 -0.493 0.618
H21 -1.649 0.829 -0.138
H22 -1.018 1.500 -2.401
H23 -0.456 -0.140 -2.759
H24 1.586 1.095 -2.022
H25 0.692 1.779 -0.672
H26 1.586 -1.076 -1.058
H27 0.419 1.135 1.750
H28 1.836 1.676 3.686
H29 4.158 0.817 3.811
H30 5.039 -0.594 1.979
H31 3.611 -1.143 0.043
H32 -0.519 -0.956 0.960
H33 -0.459 -1.914 -0.514

Forces:
C1 -0.027 0.013 -0.024
N2 0.029 -0.006 0.013
C3 -0.022 -0.006 0.002
C4 0.008 0.008 0.007
C5 0.003 -0.030 -0.014
C6 -0.026 -0.012 -0.027
C7 -0.168 0.065 -0.009
C8 1.269 -0.875 -0.630
C9 0.320 -0.147 -0.045
C10 -0.004 -0.011 -0.024
C11 -0.136 -0.128 -0.306
C12 -0.227 -0.778 -1.491
C13 -2.464 4.018 5.200
C14 -0.003 0.014 -0.022
H15 0.004 -0.001 0.002
H16 0.001 -0.001 -0.001
H17 0.005 -0.003 0.002
H18 0.004 0.002 -0.004
H19 0.005 0.001 0.003
H20 0.002 0.005 0.007
H21 -0.010 -0.004 0.000
H22 -0.008 0.015 -0.005
H23 0.002 0.016 0.016
H24 0.006 0.002 -0.005
H25 0.006 0.004 0.011
H26 -0.012 0.001 -0.002
H27 -0.001 -0.027 -0.037
H28 -0.010 0.019 0.024
H29 0.025 -0.019 -0.020
H30 0.085 0.042 0.142
H31 1.352 -2.151 -2.766
H32 -0.003 -0.001 0.011
H33 -0.003 -0.019 -0.007